**Reaction enthalpies from bond strengths (computed, gas phase, 298.15 K, bond dissociation enthalpies in kcal/mol, from a machine-learned potential, ±0.5 kcal/mol)**

Clc1ccc2cc(Cc3ccccc3)oc2c1 + hydrogen ([H][H]) -> toluene (Cc1ccccc1) + Clc1ccc2ccoc2c1; broken C-C in Clc1ccc2cc(Cc3ccccc3)oc2c1 101.2, H-H in hydrogen ([H][H]) 104.1; formed C-H in toluene (Cc1ccccc1) 89.5, C-H in Clc1ccc2ccoc2c1 119.8; ΔH 205.3 - 209.3 = -4.0 kcal/mol

C1=NOCC1 + ammonia (N) -> NC1=NOCC1 + hydrogen ([H][H]); broken C-H in C1=NOCC1 113.1, N-H in ammonia (N) 107.2; formed C-N in NC1=NOCC1 107.8, H-H in hydrogen ([H][H]) 104.1; ΔH 220.3 - 211.9 = 8.4 kcal/mol

CC(=O)C(C#N)CCN + hydrogen chloride (Cl) -> N#CC(CCN)C(=O)CCl + hydrogen ([H][H]); broken C-H in CC(=O)C(C#N)CCN 97.3, Cl-H in hydrogen chloride (Cl) 103.0; formed C-Cl in N#CC(CCN)C(=O)CCl 76.2, H-H in hydrogen ([H][H]) 104.1; ΔH 200.3 - 180.3 = 20.0 kcal/mol